## Computed reaction energies (isolated molecules, 298.15 K, ±0.7 kcal/mol)

reaction: ΔH (kcal/mol), Gibbs energy of reaction (kcal/mol)
- C#CCNC(=O)NCC(F)(F)F + chlorine (ClCl) ⇌ C#CCNC(=O)NC(Cl)C(F)(F)F + hydrogen chloride (Cl): -27.1, -26.6
- C#CCNC(=O)NCC(F)(F)F + water (O) ⇌ C#CCNC(=O)O + NCC(F)(F)F: 1.3, -0.7
- C#CCNC(=O)NCC(F)(F)F + chlorine (ClCl) ⇌ C#CC(Cl)NC(=O)NCC(F)(F)F + hydrogen chloride (Cl): -28.4, -27.7
- C#CCNC(=O)NCC(F)(F)F + methane (C) ⇌ C#CCNC(=O)NCC + fluoroform (FC(F)F): 7.3, 5.4
- C#CCNC(=O)NCC(F)(F)F + water (O) ⇌ aminomethylacetylene (C#CCN) + O=C(O)NCC(F)(F)F: 2.2, 0.5
- C#CCNC(=O)NCC(F)(F)F + methane (C) ⇌ C#CCNC(=O)NC + CC(F)(F)F: 1.2, -1.0
- C#CCNC(=O)NCC(F)(F)F + hydrogen ([H][H]) ⇌ C=CCNC(=O)NCC(F)(F)F: -42.6, -33.1
- C#CCNC(=O)NCC1CC1 + methane (C) ⇌ propyne (C#CC) + CNC(=O)NCC1CC1: 1.0, -0.8
- C#CCNC(=O)NCC1CC1 + hydrogen ([H][H]) ⇌ C#CCNC(=O)NCC(C)C: -38.1, -30.4
- C#CCNC(=O)NCC1CC1 + hydrogen ([H][H]) ⇌ C#CCNC(=O)NCCCC: -36.1, -28.5
- C#CCNC(=O)NCC1CC1 + hydrogen ([H][H]) ⇌ C=CCNC(=O)NCC1CC1: -42.5, -33.2
- C#CCNC(=O)NCC1CC1 + chlorine (ClCl) ⇌ C#CCNC(=O)NCC1CC1Cl + hydrogen chloride (Cl): -28.5, -27.7
- C#CCNC(=O)NCC1CC1 + methane (C) ⇌ acetylene (C#C) + CCNC(=O)NCC1CC1: 4.2, 4.1
- C#CCNC(=O)NCC1CC1 + chlorine (ClCl) ⇌ C#CCNC(=O)NCC1(Cl)CC1 + hydrogen chloride (Cl): -31.9, -31.0
- C#CCNC(=O)NCC1CC1 + water (O) ⇌ C#CCNC(=O)O + aminomethylcyclopropane (NCC1CC1): 4.1, 2.0
- C#CCNC(=O)NCC=O + water (O) ⇌ C#CCNC(=O)NCC(O)O: -10.0, 2.1
- C#CCNC(=O)NCC=O + water (O) ⇌ C#CCNC(=O)O + NCC=O: 4.1, 2.1
- C#CCNC(=O)NCC=O + hydroxylamine (NO) ⇌ C#CCNC(=O)NCC=NO + water (O): -11.9, -10.5
- C#CCNC(=O)NCC=O + methylamine (CN) ⇌ C#CCNC(=O)NCC=NC + water (O): -5.9, -4.4
- C#CCNC(=O)NCC=O + methane (C) ⇌ C#CCNC(=O)NCC + formaldehyde (C=O): 10.9, 9.8
- C#CCNC(=O)NCC=O + hydrogen peroxide (OO) ⇌ C#CCNC(=O)NCC(=O)O + water (O): -87.7, -86.4
- C#CCNC(=O)NCC=O + methanol (CO) ⇌ C#CCNC(=O)NCC(O)OC: -13.4, 0.0
- C#CCNC(=O)NCC=O + hydrogen cyanide (C#N) ⇌ C#CCNC(=O)NCC(O)C#N: -15.6, -3.2
- C#CCNC(=O)NCCN + chlorine (ClCl) ⇌ C#CCNC(=O)NCC(N)Cl + hydrogen chloride (Cl): -35.5, -35.4
- C#CCNC(=O)NCCN + methane (C) ⇌ C#CCNC(=O)NC + ethylamine (CCN): 6.9, 3.4
- C#CCNC(=O)NCCN + hydrogen ([H][H]) ⇌ C=CCNC(=O)NCCN: -42.2, -33.4
- C#CCNC(=O)NCCN + methane (C) ⇌ propyne (C#CC) + CNC(=O)NCCN: 1.4, -0.3
- C#CCNC(=O)NCCN + water (O) ⇌ aminomethylacetylene (C#CCN) + NCCNC(=O)O: 2.3, 0.0
- C#CCNC(=O)NCCN + chlorine (ClCl) ⇌ C#CCNC(=O)NC(Cl)CN + hydrogen chloride (Cl): -33.5, -33.8
- C#CCNC(=O)NCCN + water (O) ⇌ C#CCNC(=O)O + NCCN: 5.4, 2.7
- C#CCNC(=O)NCN + hydrogen ([H][H]) ⇌ C=CCNC(=O)NCN: -42.1, -32.9
- C#CCNC(=O)NCN + methane (C) ⇌ acetylene (C#C) + CCNC(=O)NCN: 4.3, 4.7
- C#CCNC(=O)NCN + water (O) ⇌ aminomethylacetylene (C#CCN) + NCNC(=O)O: 1.9, 0.4
- C#CCNC(=O)NCN + methane (C) ⇌ propyne (C#CC) + CNC(=O)NCN: 1.0, -0.5
- C#CCNC(=O)NCN + chlorine (ClCl) ⇌ C#CC(Cl)NC(=O)NCN + hydrogen chloride (Cl): -28.8, -27.7
- C#CCNC(=O)NCN + chlorine (ClCl) ⇌ C#CCNC(=O)NC(N)Cl + hydrogen chloride (Cl): -32.8, -31.6
- C#CCNC(=O)NCN + water (O) ⇌ C#CCNC(=O)O + NCN: 4.5, 3.0
- C#CCNC(=O)NCN(C)C + water (O) ⇌ aminomethylacetylene (C#CCN) + CN(C)CNC(=O)O: 4.2, 2.4
- C#CCNC(=O)NCN(C)C + methane (C) ⇌ acetylene (C#C) + CCNC(=O)NCN(C)C: 4.3, 4.5
- C#CCNC(=O)NCN(C)C + water (O) ⇌ C#CCNC(=O)O + CN(C)CN: 5.9, 3.7
- C#CCNC(=O)NCN(C)C + chlorine (ClCl) ⇌ C#CC(Cl)NC(=O)NCN(C)C + hydrogen chloride (Cl): -29.1, -28.1
- C#CCNC(=O)NCN(C)C + chlorine (ClCl) ⇌ C#CCNC(=O)NC(Cl)N(C)C + hydrogen chloride (Cl): -33.6, -33.0
- C#CCNC(=O)NCN(C)C + methane (C) ⇌ propyne (C#CC) + CNC(=O)NCN(C)C: 3.4, 1.4
- C#CCNC(=O)NCN(C)C + hydrogen ([H][H]) ⇌ C=CCNC(=O)NCN(C)C: -42.2, -33.1